Electron affinities of radicals (computed, gas phase, 298.15 K, ±2 kJ/mol):

radical: anion; electron affinity (kJ/mol)
[CH2]C(=O)Nc1ccc(N(C)C)cc1: [CH2-]C(=O)Nc1ccc(N(C)C)cc1; 176
CC(=O)N[CH]C(=O)Nc1cccc(O)c1: CC(=O)N[CH-]C(=O)Nc1cccc(O)c1; 183
[CH2]C(=O)c1cccc2ccc(C(C)(C)C)cc12: [CH2-]C(=O)c1cccc2ccc(C(C)(C)C)cc12; 213
CC(=O)[N]c1ccc(N(C)C)cc1: CC(=O)[N-]c1ccc(N(C)C)cc1; 226
[CH2]C(=O)NCC(=O)Nc1cccc(O)c1: [CH2-]C(=O)NCC(=O)Nc1cccc(O)c1; 232
CC(=O)NCC(=O)Nc1cccc([O])c1: CC(=O)NCC(=O)Nc1cccc([O-])c1; 255
C#Cc1ccc2c(c1)[N]C=C2SC: C#Cc1ccc2c(SC)c[n-]c2c1; 257
[C]#Cc1ccc2c(SC)c[nH]c2c1: [C-]#Cc1ccc2c(SC)c[nH]c2c1; 298
CC(=O)NCC(=O)[N]c1cccc(O)c1: CC(=O)NCC(=O)[N-]c1cccc(O)c1; 301
[O]c1cccnc1C(=O)O: O=C(O)c1ncccc1[O-]; 318
CC(=O)[N]CC(=O)Nc1cccc(O)c1: CC(=O)[N-]CC(=O)Nc1cccc(O)c1; 342
[O]C(=O)c1ncccc1O: O=C([O-])c1ncccc1O; 410